Bond dissociation enthalpy by substituent, calculated (isolated molecules, 298.15 K, machine-learned potential, ±0.5 kcal/mol)

substituent: molecule, product, bond dissociation enthalpy (kcal/mol)
- dimethylamino: CN(C)CCCCCN, CN(C)CCCC[CH]N + [H], 91.6
- benzyl: NCCCCCCc1ccccc1, N[CH]CCCCCc1ccccc1 + [H], 91.8
- methylsulfonyl: CS(=O)(=O)CCCCCN, CS(=O)(=O)CCCC[CH]N + [H], 91.9
- methylthio: CSCCCCCN, CSCCCC[CH]N + [H], 91.9
- hydroxymethyl: NCCCCCCO, N[CH]CCCCCO + [H], 92.9

- formyl: CSCNC(=O)NCC=O, CSCNC(=O)N[CH]C=O + [H], 77.5
- vinyl: C=CCNC(=O)NCSC, C=C[CH]NC(=O)NCSC + [H], 79.1
- acetyl: CSCNC(=O)NCC(C)=O, CSCNC(=O)N[CH]C(C)=O + [H], 80.3
- amino: CSCNC(=O)NCN, CSCNC(=O)N[CH]N + [H], 93.1
- hydroxymethyl: CSCNC(=O)NCCO, CSCNC(=O)N[CH]CO + [H], 95.3

- cyclopropyl: C=CC(OC(=O)CF)C1CC1, C=CC(OC(=O)[CH]F)C1CC1 + [H], 93.4
- 4-methoxyphenyl: C=CC(OC(=O)CF)c1ccc(OC)cc1, C=CC(OC(=O)[CH]F)c1ccc(OC)cc1 + [H], 93.5
- H: C=CCOC(=O)CF, C=CCOC(=O)[CH]F + [H], 93.6
- fluoro: C=CC(F)OC(=O)CF, C=CC(F)OC(=O)[CH]F + [H], 93.7
- carboxy: C=CC(OC(=O)CF)C(=O)O, C=CC(OC(=O)[CH]F)C(=O)O + [H], 94.0